## Bonds broken and formed (calculated, gas phase, 298.15 K, bond dissociation enthalpies in kJ/mol, from a machine-learned potential, ±2 kJ/mol)

NCC1CCC1C(N)=O + CCl (chloromethane) -> C (methane) + NCC1CCC1(Cl)C(N)=O
Broken: H-C in NCC1CCC1C(N)=O 394, C-Cl in CCl (chloromethane) 350
Formed: H-C in C (methane) 438, C-Cl in NCC1CCC1(Cl)C(N)=O 330
ΔH = 744 - 768 = -24 kJ/mol

CSCSCS + C (methane) -> CCSC + SCS
Broken: C-S in CSCSCS 283, C-H in C (methane) 438
Formed: C-C in CCSC 342, S-H in SCS 362
ΔH = 721 - 704 = 17 kJ/mol